## Reaction energies (calculated, isolated molecules, 298.15 K, machine-learned potential, ±3 kJ/mol)

| reaction | type | heat of reaction (kJ/mol) | Gibbs energy of reaction (kJ/mol) | log10 K |
| --- | --- | --- | --- | --- |
| FC1CSCS1 + OO (hydrogen peroxide) = O=S1CSCC1F + O (water) | oxidation of the sulfur atom with hydrogen peroxide | -202.8 | -196.2 | 34.4 |
| FC1CSCS1 + OO (hydrogen peroxide) = O=S1CSC(F)C1 + O (water) | oxidation of the sulfur atom with hydrogen peroxide | -211.1 | -205.2 | 35.9 |
| O=CCCCc1ccc(C(F)(F)F)cc1 + NO (hydroxylamine) = ON=CCCCc1ccc(C(F)(F)F)cc1 + O (water) | oxime formation | -53.7 | -47.5 | 8.3 |
| O=CCCCc1ccc(C(F)(F)F)cc1 + [H][H] (hydrogen) = OCCCCc1ccc(C(F)(F)F)cc1 | hydrogenation of the C=O bond | -67.3 | -32.1 | 5.6 |
| C#CCCOC(=O)CCC(C)=O + O (water) = C#CCCOC(=O)CCC(C)(O)O | hydration of the carbonyl group | -23.9 | 31.7 | -5.6 |
| C#CCCOC(=O)CCC(C)=O + C#N (hydrogen cyanide) = C#CCCOC(=O)CCC(C)(O)C#N | addition of hydrogen cyanide to the carbonyl group | -35.6 | 13.6 | -2.4 |
| C=Cc1ccc([N+](=O)[O-])o1 + C (methane) = C=C (ethylene) + Cc1ccc([N+](=O)[O-])o1 | exchange of groups with methane | 28.6 | 23.3 | -4.1 |
| C=Cc1ccc([N+](=O)[O-])o1 + BrBr (bromine) = O=[N+]([O-])c1ccc(C(Br)CBr)o1 | addition of bromine to the C=C bond | -98.4 | -50.8 | 8.9 |
| CS(=O)(=O)C(=O)CCC(=O)O + C (methane) = CC(=O)O (acetic acid) + CCC(=O)S(C)(=O)=O | exchange of groups with methane | 8.6 | -5.4 | 0.9 |
| CS(=O)(=O)C(=O)CCC(=O)O + CN (methylamine) = CNC(=O)CCC(=O)S(C)(=O)=O + O (water) | condensation of the acid with methylamine | -29.0 | -24.7 | 4.3 |
| C#CC[Si](C)(C)C1CCCCC1 + ClCl (chlorine) = C#CC[Si](C)(C)C1CCCC(Cl)C1 + Cl (hydrogen chloride) | chlorination of a saturated carbon | -138.2 | -135.2 | 23.7 |
| C#CC[Si](C)(C)C1CCCCC1 + C (methane) = C#C (acetylene) + CC[Si](C)(C)C1CCCCC1 | exchange of groups with methane | 45.1 | 44.1 | -7.7 |
| CC(=O)NN1CCN(C(=O)O)CC1 + ClCl (chlorine) = O=C(CCl)NN1CCN(C(=O)O)CC1 + Cl (hydrogen chloride) | chlorination of a saturated carbon | -109.4 | -103.9 | 18.2 |
| CC(=O)NN1CCN(C(=O)O)CC1 + C (methane) = CC (ethane) + O=CNN1CCN(C(=O)O)CC1 | exchange of groups with methane | 34.8 | 32.4 | -5.7 |
| N#Cc1ccc(C=CCO)cc1 + O (water) = N#Cc1ccc(CC(O)CO)cc1 | addition of water to the C=C bond | -45.4 | 3.5 | -0.6 |
| N#Cc1ccc(C=CCO)cc1 + C (methane) = C#N (hydrogen cyanide) + Cc1ccc(C=CCO)cc1 | exchange of groups with methane | 37.1 | 32.3 | -5.7 |